Computed proton affinities (isolated molecules, 298.15 K, ±0.5 kcal/mol)

C=CC1CNC(CC)C1:

ion formed: atom, proton affinity (kcal/mol)
C=CC1C[NH2+]C(CC)C1: N, 230.5

CC(=O)NCN(C)C(=O)CC1CC1:

CC(=O)NCN(C)C(=[OH+])CC1CC1: O, 228.8

OC(O)CF:

OC([OH2+])CF: O, 181.1

C=CC(OC(F)(F)F)SC=CC1CO1:

C=CC(OC(F)(F)F)[SH+]C=CC1CO1: S, 193.7

C=CC(CCl)CC(C=C)c1ccc(N)cc1:

C=CC(CCl)CC(C=C)c1ccc([NH3+])cc1: N, 213.1

N#Cc1cocc1C(=O)O:

[NH+]#Cc1cocc1C(=O)O: N, 193.5
N#Cc1cocc1C(O)=[OH+]: O, 192.0
N#Cc1cocc1C(=O)[OH2+]: O, 171.2

CSc1nccs1:

CSc1[nH+]ccs1: N, 220.9
C[SH+]c1nccs1: S, 192.1

C[Si](C)(C)C1CC(=O)NC1=O:

C[Si](C)(C)C1CC(=O)NC1=[OH+]: O, 204.9
C[Si](C)(C)C1CC(=[OH+])NC1=O: O, 202.3

COC(O)CNC(C)=O:

COC(O)CNC(C)=[OH+]: O, 220.8